Computed enthalpies of homolysis (isolated molecules, 298.15 K, ±0.02 eV)

NCc1cnccc1O:

{"bond": "C-N", "radicals_formed": "[NH2] (amino radical) + [CH2]c1cnccc1O", "enthalpy_of_homolysis_ev": 3.435}
{"bond": "C-H", "radicals_formed": "N[CH]c1cnccc1O + [H] (hydrogen atom)", "enthalpy_of_homolysis_ev": 3.753}
{"bond": "O-H", "radicals_formed": "NCc1cnccc1[O] + [H] (hydrogen atom)", "enthalpy_of_homolysis_ev": 4.226}
{"bond": "N-H", "radicals_formed": "[NH]Cc1cnccc1O + [H] (hydrogen atom)", "enthalpy_of_homolysis_ev": 4.429}
{"bond": "C-C", "radicals_formed": "[CH2]N + Oc1[c]cncc1", "enthalpy_of_homolysis_ev": 4.441}
{"bond": "C-H", "radicals_formed": "NCc1[c]nccc1O + [H] (hydrogen atom)", "enthalpy_of_homolysis_ev": 4.622}
{"bond": "C-H", "radicals_formed": "NCc1cn[c]cc1O + [H] (hydrogen atom)", "enthalpy_of_homolysis_ev": 4.663}
{"bond": "C-H", "radicals_formed": "NCc1cnc[c]c1O + [H] (hydrogen atom)", "enthalpy_of_homolysis_ev": 4.992}
{"bond": "C-O", "radicals_formed": "NCc1[c]ccnc1 + [OH] (hydroxyl radical)", "enthalpy_of_homolysis_ev": 5.131}

NCc1cnccc1[N+](=O)[O-]:

{"bond": "C-N", "radicals_formed": "NCc1[c]ccnc1 + O=[N+][O-]", "enthalpy_of_homolysis_ev": 3.006}
{"bond": "C-N", "radicals_formed": "[NH2] (amino radical) + [CH2]c1cnccc1[N+](=O)[O-]", "enthalpy_of_homolysis_ev": 3.212}
{"bond": "C-H", "radicals_formed": "N[CH]c1cnccc1[N+](=O)[O-] + [H] (hydrogen atom)", "enthalpy_of_homolysis_ev": 3.315}
{"bond": "C-C", "radicals_formed": "[CH2]N + O=[N+]([O-])c1[c]cncc1", "enthalpy_of_homolysis_ev": 4.241}
{"bond": "N-H", "radicals_formed": "[NH]Cc1cnccc1[N+](=O)[O-] + [H] (hydrogen atom)", "enthalpy_of_homolysis_ev": 4.362}
{"bond": "C-H", "radicals_formed": "NCc1[c]nccc1[N+](=O)[O-] + [H] (hydrogen atom)", "enthalpy_of_homolysis_ev": 4.671}
{"bond": "C-H", "radicals_formed": "NCc1cn[c]cc1[N+](=O)[O-] + [H] (hydrogen atom)", "enthalpy_of_homolysis_ev": 4.714}
{"bond": "C-H", "radicals_formed": "NCc1cnc[c]c1[N+](=O)[O-] + [H] (hydrogen atom)", "enthalpy_of_homolysis_ev": 5.018}

Nc1ccncc1C=O:

{"bond": "C-H", "radicals_formed": "Nc1ccncc1[C]=O + [H] (hydrogen atom)", "enthalpy_of_homolysis_ev": 3.993}
{"bond": "N-H", "radicals_formed": "[NH]c1ccncc1C=O + [H] (hydrogen atom)", "enthalpy_of_homolysis_ev": 4.401}
{"bond": "C-C", "radicals_formed": "Nc1[c]cncc1 + [CH]=O (formyl radical)", "enthalpy_of_homolysis_ev": 4.554}
{"bond": "C-H", "radicals_formed": "Nc1ccn[c]c1C=O + [H] (hydrogen atom)", "enthalpy_of_homolysis_ev": 4.626}
{"bond": "C-H", "radicals_formed": "Nc1c[c]ncc1C=O + [H] (hydrogen atom)", "enthalpy_of_homolysis_ev": 4.677}
{"bond": "C-N", "radicals_formed": "[NH2] (amino radical) + O=Cc1[c]ccnc1", "enthalpy_of_homolysis_ev": 4.902}
{"bond": "C-H", "radicals_formed": "Nc1[c]cncc1C=O + [H] (hydrogen atom)", "enthalpy_of_homolysis_ev": 4.950}

Nc1ccncc1F:

{"bond": "N-H", "radicals_formed": "[NH]c1ccncc1F + [H] (hydrogen atom)", "enthalpy_of_homolysis_ev": 4.143}
{"bond": "C-H", "radicals_formed": "Nc1ccn[c]c1F + [H] (hydrogen atom)", "enthalpy_of_homolysis_ev": 4.685}
{"bond": "C-H", "radicals_formed": "Nc1c[c]ncc1F + [H] (hydrogen atom)", "enthalpy_of_homolysis_ev": 4.687}
{"bond": "C-N", "radicals_formed": "[NH2] (amino radical) + Fc1[c]ccnc1", "enthalpy_of_homolysis_ev": 4.692}
{"bond": "C-H", "radicals_formed": "Nc1[c]cncc1F + [H] (hydrogen atom)", "enthalpy_of_homolysis_ev": 4.928}
{"bond": "C-F", "radicals_formed": "Nc1[c]cncc1 + [F] (fluorine atom)", "enthalpy_of_homolysis_ev": 5.449}

Nc1ccncc1N:

{"bond": "N-H", "radicals_formed": "[NH]c1cnccc1N + [H] (hydrogen atom)", "enthalpy_of_homolysis_ev": 3.699}
{"bond": "N-H", "radicals_formed": "[NH]c1ccncc1N + [H] (hydrogen atom)", "enthalpy_of_homolysis_ev": 3.821}
{"bond": "C-N", "radicals_formed": "Nc1[c]cncc1 + [NH2] (amino radical)", "enthalpy_of_homolysis_ev": 4.542}
{"bond": "C-N", "radicals_formed": "[NH2] (amino radical) + Nc1[c]ccnc1", "enthalpy_of_homolysis_ev": 4.617}
{"bond": "C-H", "radicals_formed": "Nc1[c]nccc1N + [H] (hydrogen atom)", "enthalpy_of_homolysis_ev": 4.627}
{"bond": "C-H", "radicals_formed": "Nc1c[c]ncc1N + [H] (hydrogen atom)", "enthalpy_of_homolysis_ev": 4.673}
{"bond": "C-H", "radicals_formed": "Nc1[c]cncc1N + [H] (hydrogen atom)", "enthalpy_of_homolysis_ev": 4.916}

Nc1ccncc1[N+](=O)[O-]:

{"bond": "C-N", "radicals_formed": "Nc1[c]cncc1 + O=[N+][O-]", "enthalpy_of_homolysis_ev": 3.261}
{"bond": "N-H", "radicals_formed": "[NH]c1ccncc1[N+](=O)[O-] + [H] (hydrogen atom)", "enthalpy_of_homolysis_ev": 4.423}
{"bond": "C-H", "radicals_formed": "Nc1ccn[c]c1[N+](=O)[O-] + [H] (hydrogen atom)", "enthalpy_of_homolysis_ev": 4.689}
{"bond": "C-H", "radicals_formed": "Nc1c[c]ncc1[N+](=O)[O-] + [H] (hydrogen atom)", "enthalpy_of_homolysis_ev": 4.708}
{"bond": "C-N", "radicals_formed": "[NH2] (amino radical) + O=[N+]([O-])c1[c]ccnc1", "enthalpy_of_homolysis_ev": 4.860}
{"bond": "C-H", "radicals_formed": "Nc1[c]cncc1[N+](=O)[O-] + [H] (hydrogen atom)", "enthalpy_of_homolysis_ev": 4.948}

Nc1cnccc1F:

{"bond": "N-H", "radicals_formed": "[NH]c1cnccc1F + [H] (hydrogen atom)", "enthalpy_of_homolysis_ev": 3.968}
{"bond": "C-N", "radicals_formed": "[NH2] (amino radical) + Fc1[c]cncc1", "enthalpy_of_homolysis_ev": 4.606}
{"bond": "C-H", "radicals_formed": "Nc1[c]nccc1F + [H] (hydrogen atom)", "enthalpy_of_homolysis_ev": 4.635}
{"bond": "C-H", "radicals_formed": "Nc1cn[c]cc1F + [H] (hydrogen atom)", "enthalpy_of_homolysis_ev": 4.707}
{"bond": "C-H", "radicals_formed": "Nc1cnc[c]c1F + [H] (hydrogen atom)", "enthalpy_of_homolysis_ev": 4.995}
{"bond": "C-F", "radicals_formed": "Nc1[c]ccnc1 + [F] (fluorine atom)", "enthalpy_of_homolysis_ev": 5.473}

O=C(O)c1ccncc1-c1ccccc1:

{"bond": "C-C", "radicals_formed": "O=[C]O + [c]1ccncc1-c1ccccc1", "enthalpy_of_homolysis_ev": 4.368}
{"bond": "C-O", "radicals_formed": "O=[C]c1ccncc1-c1ccccc1 + [OH] (hydroxyl radical)", "enthalpy_of_homolysis_ev": 4.635}
{"bond": "C-H", "radicals_formed": "O=C(O)c1ccn[c]c1-c1ccccc1 + [H] (hydrogen atom)", "enthalpy_of_homolysis_ev": 4.663}
{"bond": "C-H", "radicals_formed": "O=C(O)c1c[c]ncc1-c1ccccc1 + [H] (hydrogen atom)", "enthalpy_of_homolysis_ev": 4.690}
{"bond": "O-H", "radicals_formed": "[O]C(=O)c1ccncc1-c1ccccc1 + [H] (hydrogen atom)", "enthalpy_of_homolysis_ev": 4.702}
{"bond": "C-H", "radicals_formed": "O=C(O)c1ccncc1-c1c[c]ccc1 + [H] (hydrogen atom)", "enthalpy_of_homolysis_ev": 4.893}
{"bond": "C-H", "radicals_formed": "O=C(O)c1ccncc1-c1cc[c]cc1 + [H] (hydrogen atom)", "enthalpy_of_homolysis_ev": 4.902}
{"bond": "C-H", "radicals_formed": "O=C(O)c1ccncc1-c1[c]cccc1 + [H] (hydrogen atom)", "enthalpy_of_homolysis_ev": 4.905}
{"bond": "C-H", "radicals_formed": "O=C(O)c1[c]cncc1-c1ccccc1 + [H] (hydrogen atom)", "enthalpy_of_homolysis_ev": 4.971}
{"bond": "C-C", "radicals_formed": "O=C(O)c1[c]cncc1 + [c]1ccccc1 (phenyl radical)", "enthalpy_of_homolysis_ev": 5.019}